Electron affinities of radicals, calculated (gas phase, 298.15 K, ±0.5 kcal/mol)

radical: anion; electron affinity (kcal/mol)
- [NH]Cc1cc(S)on1: [NH-]Cc1cc(S)on1; 30.3
- NCc1cc([S])on1: NCc1cc([S-])on1; 66.4